**Electron affinities of radicals, computed (isolated molecules, 298.15 K, ±0.5 kcal/mol)**

| radical | anion | electron affinity (kcal/mol) |
| --- | --- | --- |
| [CH2]C(=O)C=C=CCC(F)(F)F | [CH2-]C(=O)C=C=CCC(F)(F)F | 49.5 |